Bond dissociation enthalpies, calculated (isolated molecules, 298.15 K, some bonds left out, ±0.5 kcal/mol)

CC(=O)c1nc2nncnc2cc1C=NO:

bond: radicals formed, bond dissociation enthalpy (kcal/mol)
- C-C: [CH3] + O=[C]c1nc2nncnc2cc1C=NO, 88.3
- C-C: C[C]=O + ON=Cc1[c]nc2nncnc2c1, 89.5
- C-C: CC(=O)c1[c]cc2ncnnc2n1 + [CH]=NO, 110.4
- N-O: CC(=O)c1nc2nncnc2cc1C=[N] + [OH], 63.8
- C-H: [CH2]C(=O)c1nc2nncnc2cc1C=NO + [H], 95.5
- C-H: CC(=O)c1nc2nn[c]nc2cc1C=NO + [H], 111.1
- C-H: CC(=O)c1nc2nncnc2[c]c1C=NO + [H], 115.8
- C-H: CC(=O)c1nc2nncnc2cc1[C]=NO + [H], 101.8
- O-H: CC(=O)c1nc2nncnc2cc1C=N[O] + [H], 82.9

CC(=O)c1nc[nH]c1C:

- C-C: C[C]=O + Cc1[c]nc[nH]1, 106.7
- C-C: CC(=O)c1[c][nH]cn1 + [CH3], 114.3
- C-H: [CH2]C(=O)c1nc[nH]c1C + [H], 96.0
- C-H: CC(=O)c1n[c][nH]c1C + [H], 116.6
- N-H: CC(=O)C1=C(C)[N]C=N1 + [H], 94.8
- C-H: [CH2]c1[nH]cnc1C(C)=O + [H], 87.7

CC(=O)c1nc[nH]n1:

- C-C: [CH3] + O=[C]c1nc[nH]n1, 87.3
- C-C: C[C]=O + [c]1nc[nH]n1, 101.9
- C-H: [CH2]C(=O)c1nc[nH]n1 + [H], 95.5
- C-H: CC(=O)c1n[c][nH]n1 + [H], 118.4
- N-H: CC(=O)C1=N[N]C=N1 + [H], 109.7

CC(=O)c1ncc(C(O)c2ccc3ncsc3c2)[nH]1:

- C-C: [CH3] + O=[C]c1ncc(C(O)c2ccc3ncsc3c2)[nH]1, 90.2
- C-C: C[C]=O + OC(c1ccc2ncsc2c1)c1cn[c][nH]1, 106.2
- C-C: CC(=O)c1nc[c][nH]1 + O[CH]c1ccc2ncsc2c1, 95.3
- C-O: CC(=O)c1ncc([CH]c2ccc3ncsc3c2)[nH]1 + [OH], 75.1
- C-C: CC(=O)c1ncc([CH]O)[nH]1 + [c]1ccc2ncsc2c1, 87.4
- C-H: [CH2]C(=O)c1ncc(C(O)c2ccc3ncsc3c2)[nH]1 + [H], 95.6
- C-H: CC(=O)c1n[c]c(C(O)c2ccc3ncsc3c2)[nH]1 + [H], 117.4
- C-H: CC(=O)c1ncc([C](O)c2ccc3ncsc3c2)[nH]1 + [H], 76.3
- O-H: CC(=O)c1ncc(C([O])c2ccc3ncsc3c2)[nH]1 + [H], 107.5
- C-H: CC(=O)c1ncc(C(O)c2[c]cc3ncsc3c2)[nH]1 + [H], 113.5
- C-H: CC(=O)c1ncc(C(O)c2c[c]c3ncsc3c2)[nH]1 + [H], 114.7
- C-H: CC(=O)c1ncc(C(O)c2ccc3n[c]sc3c2)[nH]1 + [H], 110.6
- C-H: CC(=O)c1ncc(C(O)c2[c]c3scnc3cc2)[nH]1 + [H], 114.2
- N-H: CC(=O)C1=NC=C(C(O)c2ccc3ncsc3c2)[N]1 + [H], 100.5

CC(=O)c1ncc(C)o1:

- C-C: [CH3] + Cc1cnc([C]=O)o1, 88.9
- C-C: C[C]=O + Cc1cn[c]o1, 103.5
- C-C: CC(=O)c1nc[c]o1 + [CH3], 115.4
- C-H: [CH2]C(=O)c1ncc(C)o1 + [H], 95.8
- C-H: CC(=O)c1n[c]c(C)o1 + [H], 119.2
- C-H: [CH2]c1cnc(C(C)=O)o1 + [H], 88.0

CC(=O)c1nccc2nc[nH]c12:

- C-C: [CH3] + O=[C]c1nccc2nc[nH]c12, 90.9
- C-C: C[C]=O + [c]1nccc2nc[nH]c12, 98.3
- C-H: [CH2]C(=O)c1nccc2nc[nH]c12 + [H], 95.6
- C-H: CC(=O)c1n[c]cc2nc[nH]c12 + [H], 108.7
- C-H: CC(=O)c1nc[c]c2nc[nH]c12 + [H], 115.1
- C-H: CC(=O)c1nccc2n[c][nH]c12 + [H], 116.5
- N-H: CC(=O)c1nccc2c1[N]C=N2 + [H], 111.6

CC(=O)c1nccnc1C(C)C=NO:

- C-C: [CH3] + CC(C=NO)c1nccnc1[C]=O, 87.5
- C-C: C[C]=O + CC(C=NO)c1[c]nccn1, 91.1
- C-C: CC(=O)c1[c]nccn1 + C[CH]C=NO, 83.3
- C-C: CC(=O)c1nccnc1[CH]C=NO + [CH3], 68.4
- N-O: CC(=O)c1nccnc1C(C)C=[N] + [OH], 61.7
- C-H: [CH2]C(=O)c1nccnc1C(C)C=NO + [H], 95.6
- C-H: CC(=O)c1n[c]cnc1C(C)C=NO + [H], 108.0
- C-H: CC(=O)c1nc[c]nc1C(C)C=NO + [H], 107.3
- C-H: C[C](C=NO)c1nccnc1C(C)=O + [H], 81.8
- C-H: [CH2]C(C=NO)c1nccnc1C(C)=O + [H], 102.5
- C-H: CC(=O)c1nccnc1C(C)[C]=NO + [H], 105.2
- O-H: CC(=O)c1nccnc1C(C)C=N[O] + [H], 84.0

CC(=O)c1ncn[nH]1:

- C-C: [CH3] + O=[C]c1ncn[nH]1, 91.2
- C-C: C[C]=O + [c]1ncn[nH]1, 105.6
- C-H: [CH2]C(=O)c1ncn[nH]1 + [H], 95.5
- C-H: CC(=O)c1n[c]n[nH]1 + [H], 119.2
- N-H: CC(=O)C1=NC=N[N]1 + [H], 113.9